Calculated deprotonation enthalpies of NCCNC(=O)NCBr (gas phase, 298.15 K, machine-learned potential, ±2 kJ/mol)

ion formed: atom; deprotonation enthalpy (kJ/mol)
NCC[N-]C(=O)NCBr: N; 1440